Calculated positions (Å) and forces (kJ/mol/Å, ±0.9), distorted molecules. Atoms in the order of the SMILES, hydrogens last

C=C(C)[C@H](O)C(=O)Cc1ccc(C)cc1

Energy above the relaxed shape: 50.6 kJ/mol

Positions:
C1 1.054 2.364 1.767
C2 1.526 1.763 0.675
C3 0.963 1.977 -0.695
C4 2.694 0.808 0.777
O5 3.729 1.175 -0.093
C6 2.262 -0.625 0.481
O7 2.826 -1.245 -0.396
C8 1.136 -1.225 1.291
C9 -0.160 -1.164 0.512
C10 -0.289 -1.845 -0.700
C11 -1.467 -1.768 -1.426
C12 -2.550 -1.014 -0.971
C13 -3.817 -0.931 -1.775
C14 -2.417 -0.342 0.241
C15 -1.235 -0.414 0.974
H16 0.209 3.036 1.716
H17 1.509 2.205 2.736
H18 1.730 2.374 -1.358
H19 0.612 1.036 -1.126
H20 0.125 2.671 -0.664
H21 3.051 0.811 1.815
H22 3.907 0.390 -0.632
H23 1.026 -0.692 2.233
H24 1.405 -2.262 1.495
H25 0.543 -2.426 -1.075
H26 -1.551 -2.306 -2.364
H27 -3.645 -0.413 -2.719
H28 -4.592 -0.394 -1.233
H29 -4.271 -2.124 -2.059
H30 -3.243 0.248 0.616
H31 -1.146 0.130 1.905

Forces:
C1 -0.9 1.4 3.4
C2 1.5 -1.3 -3.1
C3 -2.4 -1.1 0.3
C4 0.8 3.3 -2.2
O5 -0.9 -3.7 -0.8
C6 -1.8 -2.9 1.7
O7 0.7 0.3 -0.5
C8 0.3 -1.2 -2.7
C9 3.1 -0.3 2.5
C10 1.5 0.5 -0.6
C11 2.7 -1.8 -5.3
C12 -9.1 -16.8 -5.8
C13 -103.2 -295.1 -64.4
C14 -4.5 -0.8 -3.3
C15 0.2 3.0 0.5
H16 0.7 -0.4 -0.3
H17 -0.6 0.3 -0.1
H18 1.3 0.4 -0.6
H19 0.3 0.5 -0.1
H20 0.6 0.0 0.2
H21 0.3 -0.3 1.0
H22 -0.6 2.9 1.8
H23 -0.5 0.3 1.0
H24 -0.5 1.3 -0.2
H25 -0.9 0.3 0.1
H26 -0.9 1.1 2.9
H27 -6.0 -19.7 -6.0
H28 -8.2 -16.2 -1.3
H29 128.6 346.5 80.5
H30 -1.1 0.3 1.7
H31 -0.2 -0.6 -0.3

S[C@@H]1CC[C@@H](c2ccccc2)CC1

Energy above the relaxed shape: 134.2 kJ/mol

Positions:
S1 0.000 -1.909 4.307
C2 0.196 -0.936 2.784
C3 -1.131 -0.381 2.282
C4 -0.935 0.466 1.028
C5 -0.237 -0.329 -0.079
C6 -0.075 0.477 -1.343
C7 -0.566 0.247 -2.527
C8 -0.545 0.801 -3.700
C9 0.211 1.967 -3.704
C10 0.824 2.390 -2.529
C11 0.682 1.651 -1.360
C12 1.101 -0.867 0.437
C13 0.914 -1.717 1.690
H14 -0.789 -2.850 3.770
H15 0.832 -0.103 3.100
H16 -1.796 -1.221 2.054
H17 -1.611 0.200 3.070
H18 -0.330 1.344 1.272
H19 -1.897 0.836 0.669
H20 -0.871 -1.190 -0.317
H21 -1.274 -0.843 -2.530
H22 -1.025 0.463 -4.608
H23 0.322 2.542 -4.612
H24 1.414 3.296 -2.523
H25 1.165 1.994 -0.455
H26 1.760 -0.024 0.663
H27 1.591 -1.449 -0.345
H28 1.873 -2.076 2.062
H29 0.316 -2.601 1.445

Forces:
S1 -0.4 -0.1 -1.6
C2 0.3 1.0 2.2
C3 -0.1 -2.9 -1.5
C4 -1.9 6.4 -5.6
C5 -17.3 -17.7 -25.8
C6 242.8 237.0 311.3
C7 -607.2 -944.4 20.3
C8 122.9 331.6 -321.7
C9 20.3 63.4 -72.2
C10 6.5 9.3 0.6
C11 48.9 45.1 69.0
C12 -0.5 2.0 -8.4
C13 -3.4 -3.0 0.6
H14 0.8 0.5 0.7
H15 -0.2 -0.1 -0.4
H16 0.6 0.9 0.4
H17 0.2 0.4 -0.3
H18 0.1 1.0 0.7
H19 1.2 -1.5 0.5
H20 -1.0 0.2 -5.6
H21 177.0 271.6 2.4
H22 -5.7 -23.1 32.5
H23 7.1 10.9 0.5
H24 -2.3 -3.5 0.0
H25 7.7 11.6 0.4
H26 2.6 2.4 1.2
H27 -0.4 -0.8 1.1
H28 0.6 0.5 -0.9
H29 0.8 1.4 0.0

COc1ccc(CC(=O)/N=C\CO)cc1

Energy above the relaxed shape: 220.4 kJ/mol

Positions:
C1 2.255 1.242 -3.220
O2 0.748 1.032 -3.004
C3 0.410 1.067 -1.753
C4 1.250 1.089 -0.559
C5 0.589 1.065 0.626
C6 -0.806 0.920 0.743
C7 -1.482 0.883 2.179
C8 -1.601 -0.713 2.563
O9 -2.667 -1.170 2.635
N10 -0.421 -1.262 2.848
C11 0.117 -2.047 2.054
C12 -0.411 -2.496 0.694
O13 0.614 -2.220 -0.231
C14 -1.595 0.821 -0.348
C15 -1.006 0.809 -1.633
H16 2.743 0.435 -2.722
H17 2.586 2.192 -2.693
H18 2.416 1.275 -4.282
H19 2.188 1.225 -0.646
H20 1.155 1.216 1.462
H21 -0.796 1.261 2.910
H22 -2.375 1.306 2.200
H23 1.168 -2.447 2.256
H24 -0.550 -3.500 0.660
H25 -1.296 -1.960 0.450
H26 0.802 -1.313 -0.394
H27 -2.616 0.627 -0.341
H28 -1.527 0.699 -2.510

Forces:
C1 -201.4 117.5 125.2
O2 420.1 88.7 -255.6
C3 -227.5 -153.3 293.2
C4 -714.3 -38.5 -287.1
C5 -198.3 -20.1 -50.4
C6 18.6 66.3 336.1
C7 521.3 -415.9 -153.9
C8 48.9 540.0 -93.2
O9 -346.7 -239.2 39.4
N10 119.5 9.6 159.3
C11 210.4 -220.9 -142.7
C12 163.0 346.9 60.3
O13 44.9 -176.4 -61.9
C14 120.3 -52.0 -310.9
C15 256.6 117.8 316.8
H16 41.1 -72.7 0.9
H17 -58.6 -90.7 -84.5
H18 -4.7 -3.5 -14.6
H19 623.8 85.0 -31.9
H20 118.0 13.3 223.6
H21 23.5 59.5 30.0
H22 -378.6 161.1 9.4
H23 -136.9 50.6 -2.7
H24 -52.6 -285.6 2.0
H25 -91.4 25.8 -17.9
H26 -33.9 120.1 24.1
H27 -164.2 -10.7 55.5
H28 -120.9 -22.7 -168.7

C#C[C@H](CC=O)CCC#N

Energy above the relaxed shape: 95.3 kJ/mol

Positions:
C1 2.455 -1.651 0.725
C2 1.518 -0.933 0.765
C3 0.267 -0.125 0.933
C4 -0.934 -0.968 0.461
C5 -2.261 -0.198 0.665
O6 -2.327 0.746 1.392
C7 0.493 1.156 0.168
C8 0.797 1.046 -1.377
C9 -0.503 0.841 -2.067
N10 -1.508 0.507 -2.546
H11 3.392 -2.221 0.551
H12 0.100 0.190 1.976
H13 -0.968 -1.883 1.149
H14 -0.903 -1.240 -0.513
H15 -3.117 -0.774 0.316
H16 1.343 1.640 0.598
H17 -0.456 1.882 0.319
H18 1.166 1.954 -1.729
H19 1.374 0.278 -1.665

Forces:
C1 367.1 -222.1 -73.5
C2 -301.9 164.8 105.1
C3 63.4 -72.0 -68.3
C4 -57.5 95.8 385.5
C5 147.4 -213.8 78.7
O6 -52.1 113.6 18.4
C7 -190.9 195.5 -98.7
C8 -429.0 140.1 184.7
C9 -17.5 -60.8 -21.0
N10 47.2 41.0 24.3
H11 -142.6 74.6 36.9
H12 20.3 -44.5 -27.6
H13 -22.3 99.8 -109.2
H14 45.7 -112.9 -285.1
H15 -61.6 35.3 -45.5
H16 46.6 42.2 36.8
H17 215.3 -154.9 -38.7
H18 87.4 143.5 -42.2
H19 235.0 -265.3 -60.8

C#CCC/C(O)=C\SC

Energy above the relaxed shape: 32.9 kJ/mol

Positions:
C1 -1.790 -1.049 -1.598
C2 -1.724 -1.136 -0.358
C3 -1.542 -1.133 1.057
C4 -0.487 -0.089 1.582
C5 0.874 -0.343 1.032
O6 1.296 -1.513 1.437
C7 1.629 0.517 0.301
S8 1.097 2.128 -0.135
C9 0.736 1.898 -1.923
H10 -1.865 -1.085 -2.655
H11 -2.481 -0.950 1.533
H12 -1.239 -2.096 1.384
H13 -0.511 -0.153 2.669
H14 -0.858 0.918 1.282
H15 2.198 -1.673 1.123
H16 2.607 0.215 0.020
H17 0.468 2.850 -2.279
H18 1.663 1.530 -2.450
H19 -0.061 1.145 -2.015

Forces:
C1 15.1 -37.3 331.8
C2 -1.7 46.9 -433.5
C3 81.2 75.3 80.9
C4 -153.0 65.0 -97.0
C5 -47.6 240.0 -38.5
O6 132.1 -215.2 40.2
C7 -131.9 -15.1 54.7
S8 5.6 -10.9 -42.4
C9 122.5 -183.9 58.3
H10 -4.2 5.3 -6.9
H11 -61.2 30.0 38.7
H12 33.6 -97.9 22.8
H13 29.3 -2.3 0.9
H14 50.6 -67.9 25.4
H15 -32.2 0.5 9.1
H16 80.5 -21.0 -28.7
H17 -44.9 102.9 -56.8
H18 -94.9 42.7 50.9
H19 20.9 43.0 -10.0

CN(CCCl)C(=O)C[S@](C)=O

Energy above the relaxed shape: 42.3 kJ/mol

Positions:
C1 0.304 2.260 0.153
N2 0.291 0.833 0.229
C3 0.126 0.219 1.536
C4 1.416 0.439 2.428
Cl5 2.751 -0.463 1.736
C6 0.479 0.119 -0.906
O7 0.575 0.624 -1.995
C8 0.467 -1.394 -0.853
S9 -1.236 -2.135 -0.880
C10 -1.893 -1.239 -2.289
O11 -1.965 -1.645 0.301
H12 -0.432 2.718 0.819
H13 1.305 2.626 0.487
H14 0.171 2.580 -0.869
H15 -0.175 -0.782 1.479
H16 -0.668 0.777 2.075
H17 1.666 1.448 2.470
H18 1.192 0.008 3.374
H19 0.917 -1.716 -1.707
H20 0.900 -1.819 0.046
H21 -2.932 -1.595 -2.417
H22 -1.873 -0.203 -2.086
H23 -1.238 -1.499 -3.188

Forces:
C1 116.4 83.3 64.3
N2 -52.1 -105.4 34.9
C3 116.0 275.1 102.6
C4 -200.3 -195.5 -149.8
Cl5 62.5 -17.4 -16.1
C6 -50.8 -85.2 79.7
O7 28.5 92.5 -137.5
C8 -179.3 79.0 241.2
S9 52.8 2.5 -52.0
C10 47.1 -164.0 -120.1
O11 -27.3 19.1 56.4
H12 -8.8 -25.9 -18.3
H13 -56.8 -1.3 -25.4
H14 -15.5 -0.6 -16.2
H15 -23.5 -124.1 -11.6
H16 17.4 -34.0 -35.9
H17 44.6 152.7 22.7
H18 6.2 -4.5 86.9
H19 134.4 -100.1 -216.2
H20 20.6 -10.9 -7.5
H21 59.9 12.5 -2.1
H22 6.1 110.9 12.5
H23 -98.3 41.3 107.1

NC[C@H]1CCC[C@@H]1OO

Energy above the relaxed shape: 761.3 kJ/mol

Positions:
N1 -0.602 0.417 -2.586
C2 0.468 0.276 -1.695
C3 0.092 -0.398 -0.330
C4 1.311 -0.721 0.612
C5 0.689 -0.910 1.847
C6 -0.661 0.000 2.276
C7 -0.606 0.679 0.686
O8 -1.951 0.964 0.462
O9 -1.952 1.941 -0.903
H10 -1.139 -0.566 -2.597
H11 -0.473 0.553 -3.396
H12 0.861 1.019 -1.840
H13 1.225 -0.670 -1.944
H14 -0.506 -1.178 -0.228
H15 2.019 -0.023 0.728
H16 1.896 -1.652 0.253
H17 1.554 -0.498 2.762
H18 0.479 -1.846 2.228
H19 -1.443 -0.713 2.115
H20 -0.426 0.716 2.926
H21 -0.035 1.576 0.760
H22 -1.725 1.381 -1.735

Forces:
N1 -667.3 -685.0 1212.3
C2 -480.3 -1759.0 214.5
C3 299.0 758.8 254.6
C4 -96.1 -332.1 -487.8
C5 63.1 274.3 900.0
C6 291.6 -312.8 -876.6
C7 -130.6 -149.2 122.8
O8 44.0 96.1 -250.1
O9 -24.9 -67.6 83.9
H10 110.1 279.5 1.7
H11 306.6 273.5 -1348.2
H12 833.8 1363.0 -35.7
H13 -113.1 231.0 -59.0
H14 -269.5 -356.1 -104.2
H15 219.2 295.2 -44.1
H16 -96.5 113.9 48.3
H17 -216.6 -131.3 -222.0
H18 -27.4 -217.8 6.8
H19 -93.8 29.5 137.0
H20 -10.3 222.5 285.3
H21 58.0 71.2 -16.8
H22 1.1 2.4 177.1

C[S@](=O)[C@H](F)C[SiH3]

Energy above the relaxed shape: 15.1 kJ/mol

Positions:
C1 1.540 1.823 -1.191
S2 0.866 1.091 0.298
O3 1.715 -0.082 0.636
C4 -0.595 0.342 -0.499
F5 -1.358 1.376 -1.019
C6 -1.384 -0.467 0.489
Si7 -0.520 -1.951 1.291
H8 2.451 2.342 -0.906
H9 0.817 2.525 -1.600
H10 1.788 0.944 -1.963
H11 -0.220 -0.259 -1.331
H12 -2.252 -0.866 -0.041
H13 -1.766 0.196 1.269
H14 0.259 -1.580 2.480
H15 0.299 -2.669 0.301
H16 -1.620 -2.843 1.719

Forces:
C1 44.2 -172.9 -147.5
S2 5.8 -7.5 -9.9
O3 -2.6 2.5 2.6
C4 -0.9 -0.2 -0.2
F5 -0.2 0.7 0.2
C6 -1.3 0.7 0.2
Si7 1.8 -0.2 1.6
H8 4.8 -6.0 -5.0
H9 0.4 -5.1 -5.9
H10 -51.9 188.3 164.0
H11 1.2 0.5 1.1
H12 0.0 -0.4 -0.3
H13 -0.1 -0.4 0.3
H14 -0.8 -0.4 -1.2
H15 -0.2 -0.1 0.0
H16 -0.1 0.3 0.1